Enthalpies of isomers, computed (isolated molecules, 298.15 K)

C11H18N6O2 (±0.013 eV):

isomer: relative enthalpy (eV)
O=C(N[C@@H]1CCCCN1)N[C@@H]1CNCc2onnc21: 0.048
O=C(N[C@@H]1CCCCN1)N[C@H]1CNCc2onnc21: 0.000

C7H19NOSi (±0.02 eV):

C[N+](C)([O-])CC[Si](C)(C)C: 1.315
CN(C)COC[Si](C)(C)C: 0.000

C3H12BN5O2S (±0.01 eV):

NN[C@@H]1CS[C@@](NN)(B(O)O)N1: 0.109
NN[C@@H]1CS[C@](NN)(B(O)O)N1: 0.000

C8H14O5S (±0.01 eV):

CS(=O)(=O)O[C@@H]1CCC[C@H](C(=O)O)C1: 0.037
CS(=O)(=O)O[C@@H]1CCC[C@@H](C(=O)O)C1: 0.000

C17H26N4O2S (±0.015 eV):

CCNC(=O)[C@@H]1C[C@@H](S)C[C@@H]([C@](CC)(C(C)=O)c2nccnn2)C1: 0.099
CCNC(=O)[C@@H]1C[C@@H](S)C[C@H]([C@@](CC)(C(C)=O)c2nccnn2)C1: 0.093
CCNC(=O)[C@@H]1C[C@@H](S)C[C@H]([C@](CC)(C(C)=O)c2nccnn2)C1: 0.000

C9H11NOS (±0.01 eV):

NC/C=C\[C@@H](C=O)c1cccs1: 0.033
NC/C=C/[C@@H](C=O)c1cccs1: 0.000

C7H9NO3 (±0.009 eV):

COC(=O)/C=C(/O)CCC#N: 0.340
COC(=O)/C=C(\O)CCC#N: 0.000

C3H5N3O (±0.014 eV):

CNc1conn1: 1.699
COc1cn[nH]n1: 0.954
COc1nc[nH]n1: 0.254
Cn1cnnc1O: 0.184
OCc1nc[nH]n1: 0.000